**Conformers of C=C[C@H](N/C=C\C(C)(C)C)C(F)(F)F (calculated, gas phase, atoms numbered as in the SMILES, hydrogens last, machine-learned potential, ±0.1 kcal/mol)**

conformer,shape,relative energy (kcal/mol)
1,C1-C2-C3-N4 -11°; C2-C3-N4-C5 158°; C3-N4-C5-C6 152°; C5-C6-C7-C8 -4°; C2-C3-C11-F12 -174°,0.00
2,C1-C2-C3-N4 -115°; C2-C3-N4-C5 71°; C3-N4-C5-C6 -150°; C5-C6-C7-C8 63°; C2-C3-C11-F12 -174°,0.65
3,C1-C2-C3-N4 122°; C2-C3-N4-C5 158°; C3-N4-C5-C6 155°; C5-C6-C7-C8 -62°; C2-C3-C11-F12 -57°,1.17
4,C1-C2-C3-N4 -123°; C2-C3-N4-C5 147°; C3-N4-C5-C6 -153°; C5-C6-C7-C8 -178°; C2-C3-C11-F12 56°,1.38
5,C1-C2-C3-N4 -113°; C2-C3-N4-C5 -55°; C3-N4-C5-C6 -147°; C5-C6-C7-C8 7°; C2-C3-C11-F12 -63°,2.32